Enthalpies of isomers (calculated, gas phase, 298.15 K, ±0.9 kJ/mol)

C7H13BrO2

| isomer | enthalpy above the lowest of these (kJ/mol) |
| --- | --- |
| COO[C@@H]1CCC[C@H](Br)C1 | 0 |
| COO[C@@H]1CCC[C@@H](Br)C1 | 0 |

C13H12OS

| isomer | enthalpy above the lowest of these (kJ/mol) |
| --- | --- |
| C#C/C=C/S[C@@H](C=C)Oc1ccccc1 | 4 |
| C#C/C=C\S[C@@H](C=C)Oc1ccccc1 | 0 |